Enthalpies of isomers (calculated, gas phase, 298.15 K):

C16H24N4O4 (±1 kcal/mol)

isomer	relative enthalpy (kcal/mol)
CC(=O)[C@H](N)[C@H]1CCO[C@@H]2C[C@H](COc3cc(/C=N\O)[nH]n3)C[C@H]12	0.0
CN(CCCO)c1c(CC[N+](=O)[O-])cc(C(C)(C)C)c2nonc12	64.1

C10H13F2N5O4S (±0.3 kcal/mol)

isomer	relative enthalpy (kcal/mol)
CNc1nc(/C=N\O)c(NC(C)=O)c(C(F)(F)S(C)(=O)=O)n1	0.4
CNc1nc(/C=N/O)c(NC(C)=O)c(C(F)(F)S(C)(=O)=O)n1	0.0

C9H10BNO5 (±0.3 kcal/mol)

isomer	relative enthalpy (kcal/mol)
O=C(CB(O)O)O/N=C\Oc1ccccc1	0.0
O=C(CB(O)O)O/N=C/Oc1ccccc1	1.5